Proton affinities (computed, isolated molecules, 298.15 K, ±0.5 kcal/mol)

**CC(C)CC(=O)OCF**

ion formed: atom | proton affinity (kcal/mol)
CC(C)CC(=[OH+])OCF: O | 193.1

**CC(C)CC(=O)OCN**

CC(C)CC(=O)OC[NH3+]: N | 213.8
CC(C)CC(=[OH+])OCN: O | 207.9